# Computed isomers (isolated molecules, 298.15 K)

## C13H9F3S (±0.012 eV)

isomer: enthalpy above the lowest of these (eV)
FC(F)(F)c1cccc(/C=C/c2cccs2)c1: 0.000
FC(F)(F)c1cccc(/C=C\c2cccs2)c1: 0.153

## C13H21NO4S2 (±0.04 eV)

CS[C@H]1CSCC[C@H](OC(=O)[C@H]2CCNCO2)[C@@H]1C=O: 0.000
COc1nsc(C(C)C)c1OCS(=O)(=O)C1CCCC1: 0.464

## C8H16OSi (±0.009 eV)

CC(=O)C/C=C/[Si](C)(C)C: 0.000
CC(=O)C/C=C\[Si](C)(C)C: 0.076